## Conformers (computed, isolated molecules, atoms numbered as in the SMILES, hydrogens last, machine-learned potential, ±0.004 eV)

### C=C(C)C=C=CP(C)C

| conformer | shape | relative energy (eV) |
| --- | --- | --- |
| 1 | C1-C2-C4-C5 -180°; C5-C6-P7-C8 10° | 0.000 |
| 2 | C1-C2-C4-C5 -180°; C5-C6-P7-C8 -111° | 0.002 |
| 3 | C1-C2-C4-C5 4°; C5-C6-P7-C8 -9° | 0.121 |
| 4 | C1-C2-C4-C5 10°; C5-C6-P7-C8 112° | 0.122 |

### COc1ccc(CC(=O)/N=C/C2CCC2)cc1

| conformer | shape | relative energy (eV) |
| --- | --- | --- |
| 1 | C1-O2-C3-C4 0°; C5-C6-C7-C8 69°; C6-C7-C8-O9 -123°; C7-C8-N10-C11 -112°; N10-C11-C12-C13 -98° | 0.000 |
| 2 | C1-O2-C3-C4 0°; C5-C6-C7-C8 -76°; C6-C7-C8-O9 127°; C7-C8-N10-C11 116°; N10-C11-C12-C13 3° | 0.005 |
| 3 | C1-O2-C3-C4 0°; C5-C6-C7-C8 -84°; C6-C7-C8-O9 117°; C7-C8-N10-C11 115°; N10-C11-C12-C13 3° | 0.009 |
| 4 | C1-O2-C3-C4 -180°; C5-C6-C7-C8 -78°; C6-C7-C8-O9 121°; C7-C8-N10-C11 122°; N10-C11-C12-C13 -106° | 0.031 |
| 5 | C1-O2-C3-C4 179°; C5-C6-C7-C8 102°; C6-C7-C8-O9 114°; C7-C8-N10-C11 114°; N10-C11-C12-C13 -3° | 0.039 |